## Calculated reaction thermochemistry (isolated molecules, 298.15 K, ±3 kJ/mol)

reaction: reaction enthalpy (kJ/mol), Gibbs energy of reaction (kJ/mol)
- C=C(C)C=C(O)CF + BrBr -> CC(Br)(C=C(O)CF)CBr: -106.2, -55.9
- C=C(C)C=C(O)CF + O -> C=C(C)C(O)C(O)CF: -20.0, 29.0
- O=C(O)c1cncc(C(=O)O)c1 + CN -> CNC(=O)c1cncc(C(=O)O)c1 + O: -27.0, -24.9
- O=C(O)c1cncc(C(=O)O)c1 + ClCl -> O=C(O)c1cnc(Cl)c(C(=O)O)c1 + Cl: -105.6, -103.2
- O=C1CC(C(F)(F)F)CN1c1ccccc1 + ClCl -> O=C1C(Cl)C(C(F)(F)F)CN1c1ccccc1 + Cl: -103.9, -100.6
- O=C1CC(C(F)(F)F)CN1c1ccccc1 + ClCl -> O=C1CC(C(F)(F)F)CN1c1ccccc1Cl + Cl: -113.8, -111.5
- NC(=O)c1csc(F)n1 + O -> N + O=C(O)c1csc(F)n1: 21.6, 23.2
- NC(=O)c1csc(F)n1 + ClCl -> NC(=O)c1nc(F)sc1Cl + Cl: -89.6, -87.9
- FC(F)(F)C1CCN(Cc2ccccc2)C1 + ClCl -> FC(F)(F)C1CCN(Cc2ccc(Cl)cc2)C1 + Cl: -123.1, -119.8
- FC(F)(F)C1CCN(Cc2ccccc2)C1 + O[N+](=O)[O-] -> O=[N+]([O-])c1ccccc1CN1CCC(C(F)(F)F)C1 + O: -120.6, -112.1
- C=CCC(=O)NCCl + Br -> O=C(CCCBr)NCCl: -70.2, -22.2
- C=CCC(=O)NCCl + Cl -> CC(Cl)CC(=O)NCCl: -65.6, -18.7